Bond dissociation enthalpies of CSC1CC(C(C)=O)C(=O)O1 (computed, gas phase, 298.15 K, ±0.5 kcal/mol)

{"bond": "C-S", "radicals_formed": "C[S] + CC(=O)C1C[CH]OC1=O", "bond_dissociation_enthalpy_kcal_per_mol": 73.0}
{"bond": "C-S", "radicals_formed": "[CH3] + CC(=O)C1CC([S])OC1=O", "bond_dissociation_enthalpy_kcal_per_mol": 76.0}
{"bond": "C-C", "radicals_formed": "CSC1C[CH]C(=O)O1 + C[C]=O", "bond_dissociation_enthalpy_kcal_per_mol": 78.5}
{"bond": "C-C", "radicals_formed": "CSC1CC([C]=O)C(=O)O1 + [CH3]", "bond_dissociation_enthalpy_kcal_per_mol": 88.6}
{"bond": "C-H", "radicals_formed": "CSC1C[C](C(C)=O)C(=O)O1 + [H]", "bond_dissociation_enthalpy_kcal_per_mol": 89.6}
{"bond": "C-H", "radicals_formed": "CS[C]1CC(C(C)=O)C(=O)O1 + [H]", "bond_dissociation_enthalpy_kcal_per_mol": 94.3}
{"bond": "C-H", "radicals_formed": "[CH2]SC1CC(C(C)=O)C(=O)O1 + [H]", "bond_dissociation_enthalpy_kcal_per_mol": 96.0}
{"bond": "C-H", "radicals_formed": "[CH2]C(=O)C1CC(SC)OC1=O + [H]", "bond_dissociation_enthalpy_kcal_per_mol": 96.8}
{"bond": "C-H", "radicals_formed": "CSC1[CH]C(C(C)=O)C(=O)O1 + [H]", "bond_dissociation_enthalpy_kcal_per_mol": 100.2}